Geometry (calculated, gas phase, Å, at the energy minimum)

**Cc1onc([C@@H](N)CO)c1[C@H](C)C/C=N\c1cnncn1, C13H18N6O2**

39
C13H18N6O2
C -1.8599 0.5500 2.0071
C -0.9430 1.0446 0.9480
O -0.3743 2.2356 1.2005
N 0.4376 2.5907 0.1322
C 0.3381 1.6143 -0.7353
C 1.0922 1.7560 -2.0267
N 2.0615 0.6971 -2.3168
C 0.1487 1.8720 -3.2205
O 0.8774 2.0612 -4.4085
C -0.5343 0.5784 -0.2680
C -0.9178 -0.7092 -0.9478
C -2.4257 -0.8109 -1.1709
C -0.4034 -1.9415 -0.1747
C 1.0927 -1.9566 -0.1387
N 1.8654 -1.6259 0.8163
C 1.3633 -1.2983 2.0722
C 1.5867 -0.0098 2.5954
N 1.1833 0.3230 3.8055
N 0.5754 -0.6076 4.5593
C 0.4030 -1.8066 4.0293
N 0.7556 -2.2176 2.8005
H -2.8562 0.9729 1.8796
H -1.9438 -0.5335 1.9802
H -1.4843 0.8490 2.9840
H 1.6500 2.6903 -1.9615
H 1.6436 -0.2170 -2.2070
H 2.8407 0.7399 -1.6737
H -0.5074 2.7308 -3.0878
H -0.4807 0.9751 -3.2875
H 1.6547 1.4956 -4.3244
H -0.4436 -0.7210 -1.9320
H -2.9595 -0.8278 -0.2210
H -2.6740 -1.7218 -1.7149
H -2.7846 0.0431 -1.7431
H -0.7433 -2.8425 -0.6895
H -0.8142 -1.9607 0.8320
H 1.5900 -2.2367 -1.0675
H 2.0769 0.7585 2.0127
H -0.0867 -2.5330 4.6631

Rotational constants (GHz): 0.551, 0.220, 0.212

**CNc1cnc(Br)nc1Oc1cc(Cl)cc(CO)c1N, C12H12BrClN4O2**

32
C12H12BrClN4O2
C -1.6595 -3.6521 2.6502
N -1.5425 -2.6121 1.6525
C -1.2309 -1.3316 2.0371
C -1.2978 -0.8433 3.3321
N -1.0355 0.4427 3.6437
C -0.6970 1.2143 2.6439
Br -0.3224 3.0215 3.0415
N -0.5703 0.8748 1.3573
C -0.8348 -0.3753 1.0769
O -0.7123 -0.8376 -0.1899
C -0.3440 0.0827 -1.1748
C -1.3346 0.5791 -2.0014
C -0.9760 1.4509 -3.0170
Cl -2.1944 2.0957 -4.0637
C 0.3518 1.8139 -3.1934
C 1.3395 1.2963 -2.3639
C 2.7806 1.6610 -2.5724
O 3.3779 2.2332 -1.4092
C 1.0017 0.4125 -1.3252
N 1.9855 -0.1516 -0.5295
H -2.5209 -3.4655 3.2907
H -1.8167 -4.6008 2.1463
H -0.7700 -3.7308 3.2826
H -1.1668 -2.8792 0.7594
H -1.5734 -1.4844 4.1573
H -2.3634 0.2939 -1.8403
H 0.6191 2.4964 -3.9883
H 3.3689 0.7669 -2.7782
H 2.8731 2.3344 -3.4262
H 2.8521 2.9946 -1.1523
H 1.6472 -0.5687 0.3207
H 2.7657 0.4684 -0.3664

Rotational constants (GHz): 0.271, 0.159, 0.134

**CO[C@@H]1C[C@@](O[C@](C)(N)NC(C)=O)(B(O)O)CC[C@@]1(C)S, C12H25BN2O5S**

46
C12H25BN2O5S
C -2.4992 2.8636 1.6069
O -2.1991 2.8059 0.2296
C -1.9991 1.4828 -0.2427
C -0.5941 0.9915 0.1154
C -0.2897 -0.3997 -0.4457
O 1.1234 -0.7175 -0.3734
C 1.8124 -0.7605 0.8556
C 1.0675 -1.4344 1.9949
N 2.1826 0.5731 1.2584
N 2.9713 -1.5831 0.4760
C 4.0446 -1.7945 1.2707
C 5.1008 -2.7125 0.7051
O 4.1556 -1.2956 2.3835
B -1.1631 -1.5932 0.1726
O -0.9276 -2.8422 -0.3249
O -2.1239 -1.3156 1.1013
C -0.5359 -0.3759 -1.9582
C -1.9519 0.0796 -2.2913
C -2.2507 1.4828 -1.7527
C -1.4370 2.5524 -2.4744
S -4.0323 1.7584 -2.0691
H -2.6909 3.9061 1.8457
H -1.6687 2.5090 2.2213
H -3.3885 2.2698 1.8375
H -2.7442 0.8262 0.2156
H 0.1398 1.6929 -0.2837
H -0.4765 1.0050 1.1972
H 0.1991 -0.8505 2.2891
H 0.7710 -2.4398 1.7024
H 1.7429 -1.5053 2.8450
H 2.8301 0.4990 2.0361
H 2.6790 1.0112 0.4916
H 2.9086 -2.0247 -0.4242
H 5.0277 -2.8256 -0.3743
H 6.0783 -2.3201 0.9695
H 4.9936 -3.6915 1.1696
H -1.4776 -3.5390 0.0355
H -2.6348 -2.0675 1.4049
H -0.3535 -1.3690 -2.3678
H 0.1986 0.2989 -2.4013
H -2.1032 0.0708 -3.3719
H -2.6785 -0.6222 -1.8681
H -1.6335 2.5041 -3.5443
H -0.3679 2.4185 -2.3106
H -1.7091 3.5407 -2.1124
H -4.0963 2.9376 -1.4397

Rotational constants (GHz): 0.556, 0.150, 0.144

**CO[C@@H]1C[C@@](O[C@](C)(N)NC(C)=O)(B(O)O)CC[C@]1(C)S, C12H25BN2O5S**

46
C12H25BN2O5S
C 4.0001 -1.0613 -0.4705
O 3.4097 0.0135 -1.1653
C 2.3271 0.6130 -0.4713
C 1.0947 -0.2899 -0.5045
C -0.1488 0.3408 0.1282
O -1.3571 -0.3835 -0.2368
C -1.5408 -1.7369 0.0775
C -1.0306 -2.2044 1.4333
N -0.9138 -2.5387 -0.9458
N -3.0022 -1.9130 0.0219
C -3.8998 -1.1881 0.7341
C -5.3493 -1.4436 0.4063
O -3.5910 -0.3955 1.6135
B -0.1222 0.5986 1.7092
O 1.0854 0.7846 2.3301
O -1.2435 0.7305 2.4462
C -0.3888 1.6998 -0.5463
C 0.8352 2.5998 -0.4672
C 2.0914 1.9909 -1.0956
C 3.2919 2.8933 -0.8401
S 1.8832 1.7549 -2.9093
H 4.2539 -0.7726 0.5543
H 4.9098 -1.3217 -1.0045
H 3.3487 -1.9377 -0.4376
H 2.6234 0.7885 0.5687
H 1.3370 -1.2352 -0.0213
H 0.8688 -0.5138 -1.5483
H -1.1487 -3.2860 1.4844
H 0.0274 -1.9777 1.5442
H -1.5925 -1.7528 2.2432
H -1.1284 -3.5213 -0.8476
H -1.1788 -2.2107 -1.8652
H -3.3489 -2.4319 -0.7648
H -5.4876 -2.0818 -0.4631
H -5.8361 -0.4865 0.2383
H -5.8189 -1.9103 1.2698
H 0.9502 0.9791 3.2615
H -2.0698 0.4421 2.0163
H -1.2503 2.1875 -0.0873
H -0.6377 1.5028 -1.5905
H 0.6250 3.5575 -0.9475
H 1.0714 2.8207 0.5784
H 3.4417 3.0128 0.2358
H 3.1254 3.8783 -1.2760
H 4.1906 2.4664 -1.2778
H 1.2932 2.9398 -3.1110

Rotational constants (GHz): 0.504, 0.171, 0.169

**CO[C@@H]1C[C@](O[C@@](C)(N)NC(C)=O)(B(O)O)CC[C@]1(C)S, C12H25BN2O5S**

46
C12H25BN2O5S
C 2.6384 2.4232 -1.6459
O 1.7391 1.7193 -2.4726
C 0.7327 1.0201 -1.7603
C 1.3060 -0.1747 -1.0056
C 0.2527 -1.0380 -0.3103
O -0.4905 -0.3162 0.7142
C 0.1330 0.2115 1.8523
C 1.3048 -0.5727 2.4262
N 0.5899 1.5504 1.5527
N -0.9467 0.2761 2.8514
C -1.6976 -0.7748 3.2631
C -2.8136 -0.4394 4.2205
O -1.4907 -1.9329 2.9283
B 0.7944 -2.4499 0.2068
O 1.8728 -2.9773 -0.4447
O 0.1758 -3.1833 1.1560
C -0.8384 -1.4096 -1.3277
C -1.4114 -0.1925 -2.0361
C -0.3611 0.6477 -2.7636
C -1.0038 1.9055 -3.3342
S 0.4328 -0.3000 -4.1260
H 3.2284 3.0631 -2.2964
H 2.1015 3.0404 -0.9191
H 3.3104 1.7544 -1.1044
H 0.2687 1.7089 -1.0422
H 1.8386 -0.8112 -1.7133
H 2.0323 0.1870 -0.2793
H 0.9824 -1.5299 2.8196
H 2.0761 -0.7232 1.6745
H 1.7349 0.0108 3.2393
H 0.9824 2.0057 2.3659
H -0.1707 2.1068 1.1838
H -1.2569 1.1958 3.1067
H -2.5586 -0.8440 5.1979
H -2.9929 0.6290 4.3140
H -3.7189 -0.9341 3.8801
H 2.0580 -3.8659 -0.1316
H -0.5089 -2.7137 1.6654
H -0.3975 -2.0867 -2.0619
H -1.6320 -1.9478 -0.8076
H -2.1815 -0.4976 -2.7487
H -1.8985 0.4526 -1.2994
H -1.7868 1.6396 -4.0444
H -1.4560 2.4901 -2.5285
H -0.2644 2.5174 -3.8437
H -0.7088 -0.8400 -4.5712

Rotational constants (GHz): 0.449, 0.191, 0.178